Electron affinities of radicals (calculated, isolated molecules, 298.15 K, machine-learned potential, ±1.8 kJ/mol):

radical: anion | electron affinity (kJ/mol)
- CN(C)[CH]C(=O)O: CN(C)[CH-]C(=O)O | 112